## Reaction enthalpies from bond strengths (computed, isolated molecules, 298.15 K, bond dissociation enthalpies in kcal/mol, machine-learned potential, ±0.5 kcal/mol)

ON=Cc1nccs1 + BrBr → Brc1nccs1 + ON=CBr
Broken: C-C in ON=Cc1nccs1 112.0, Br-Br in BrBr 46.0
Formed: C-Br in Brc1nccs1 78.3, C-Br in ON=CBr 75.2
ΔH = 158.0 - 153.5 = 4.5 kcal/mol

ClC1CCCC1Cl + Br → ClC1CCCC1Br + Cl
Broken: C-Cl in ClC1CCCC1Cl 81.4, Br-H in Br 87.2
Formed: C-Br in ClC1CCCC1Br 67.5, Cl-H in Cl 103.0
ΔH = 168.6 - 170.5 = -1.9 kcal/mol